## Conformers (computed, gas phase, atoms numbered as in the SMILES, hydrogens last, machine-learned potential, ±0.1 kcal/mol)

### CC#C[C@@H](Cl)Cc1ccc(N)cc1

conformer,shape,relative energy (kcal/mol)
1,C3-C4-C6-C7 65°; C4-C6-C7-C8 86°; C9-C10-N11-H22 155°,0.00
2,C3-C4-C6-C7 65°; C4-C6-C7-C8 -93°; C9-C10-N11-H22 27°,0.02
3,C3-C4-C6-C7 173°; C4-C6-C7-C8 97°; C9-C10-N11-H22 -27°,0.44
4,C3-C4-C6-C7 -57°; C4-C6-C7-C8 -93°; C9-C10-N11-H22 155°,0.64

### CC[C@@H]1C[C@@H]1Cc1ccccc1

conformer,shape,relative energy (kcal/mol)
1,C1-C2-C3-C4 -84°; C4-C5-C6-C7 -158°; C5-C6-C7-C8 101°,0.00
2,C1-C2-C3-C4 154°; C4-C5-C6-C7 85°; C5-C6-C7-C8 93°,0.04
3,C1-C2-C3-C4 168°; C4-C5-C6-C7 -157°; C5-C6-C7-C8 113°,0.07
4,C1-C2-C3-C4 -81°; C4-C5-C6-C7 -162°; C5-C6-C7-C8 90°,0.11
5,C1-C2-C3-C4 -84°; C4-C5-C6-C7 89°; C5-C6-C7-C8 95°,0.22